# Calculated geometry and vibrations (gas phase, Å, at the energy minimum)

## N#Cc1ccc([C@H](Cl)CCC2CC2)cc1, C13H14ClN

29
N#Cc1ccc([C@H](Cl)CCC2CC2)cc1 C13H14ClN
N 6.2954 -1.9841 1.0680
C 5.2255 -1.6396 0.7890
C 3.9009 -1.2124 0.4416
C 2.8115 -2.0414 0.7023
C 1.5338 -1.6222 0.3541
C 1.3304 -0.3840 -0.2489
C -0.0671 0.0641 -0.5700
Cl -0.1849 0.4700 -2.3242
C -0.5024 1.2576 0.2691
C -1.9535 1.6811 0.0665
C -2.9488 0.6168 0.4474
C -3.3963 -0.3974 -0.5722
C -4.3399 0.6790 -0.1114
C 2.4285 0.4382 -0.5073
C 3.7075 0.0316 -0.1664
H 2.9687 -3.0047 1.1647
H 0.6880 -2.2681 0.5486
H -0.7571 -0.7642 -0.4294
H -0.3462 0.9771 1.3153
H 0.1680 2.0936 0.0616
H -2.1097 1.9643 -0.9765
H -2.1328 2.5767 0.6653
H -2.8665 0.2574 1.4664
H -2.9889 -0.3104 -1.5692
H -3.5860 -1.4072 -0.2407
H -4.5564 1.4802 -0.8027
H -5.1618 0.3930 0.5264
H 2.2810 1.3911 -0.9965
H 4.5590 0.6638 -0.3708

Harmonic vibrations (cm^-1): 32, 38, 51, 82, 91, 126, 146, 182, 213, 254, 287, 295, 362, 406, 410, 467, 481, 528, 550, 569, 643, 688, 737, 754, 773, 802, 826, 840, 854, 858, 875, 940, 950, 971, 976, 992, 1040, 1048, 1064, 1083, 1102, 1125, 1137, 1143, 1198, 1206, 1220, 1225, 1228, 1240, 1261, 1283, 1323, 1329, 1352, 1359, 1398, 1433, 1445, 1474, 1476, 1492, 1519, 1547, 1614, 1660, 2281, 3025, 3036, 3076, 3082, 3115, 3139, 3142, 3147, 3183, 3192, 3210, 3212, 3227, 3240
Zero-point energy: 6.471 eV
Entropy at 298.15 K (vibrations below 60 cm^-1 counted as 60): 504.6 J/(mol K)
Rotational constants (GHz): 1.429, 0.223, 0.212

## FC/C=C/C=C/C=C/c1ccc(Cl)cc1, C13H12ClF

27
FC/C=C/C=C/C=C/c1ccc(Cl)cc1 C13H12ClF
F 4.7949 -3.2757 -2.4698
C 5.2497 -1.9708 -2.5148
C 4.2315 -1.0246 -1.9804
C 3.0301 -1.3908 -1.5159
C 2.0586 -0.4542 -0.9965
C 0.8531 -0.8239 -0.5182
C -0.1158 0.1010 0.0155
C -1.3095 -0.2875 0.5033
C -2.3413 0.5721 1.0774
C -3.4906 -0.0181 1.6126
C -4.5008 0.7441 2.1843
C -4.3633 2.1234 2.2224
Cl -5.6092 3.0883 2.9366
C -3.2357 2.7426 1.6937
C -2.2371 1.9684 1.1260
H 5.4891 -1.7406 -3.5546
H 6.1714 -1.9225 -1.9321
H 4.5195 0.0212 -1.9849
H 2.7619 -2.4401 -1.5215
H 2.3294 0.5970 -0.9931
H 0.5856 -1.8759 -0.5221
H 0.1638 1.1486 0.0196
H -1.5425 -1.3474 0.4884
H -3.5926 -1.0948 1.5825
H -5.3830 0.2785 2.5972
H -3.1484 3.8183 1.7292
H -1.3687 2.4633 0.7151

Harmonic vibrations (cm^-1): 19, 29, 36, 70, 101, 117, 156, 190, 197, 228, 263, 286, 336, 364, 385, 414, 416, 489, 516, 551, 642, 675, 704, 717, 769, 824, 834, 856, 864, 897, 941, 944, 963, 979, 988, 1026, 1032, 1043, 1119, 1122, 1124, 1163, 1176, 1199, 1216, 1242, 1272, 1278, 1311, 1318, 1326, 1328, 1340, 1378, 1424, 1438, 1509, 1530, 1610, 1638, 1649, 1675, 1706, 3039, 3080, 3141, 3143, 3146, 3154, 3158, 3178, 3181, 3194, 3213, 3215
Zero-point energy: 5.752 eV
Entropy at 298.15 K (vibrations below 60 cm^-1 counted as 60): 512.7 J/(mol K)
Rotational constants (GHz): 3.289, 0.108, 0.105

## FC/C=C/C=C\C=C/c1ccc(Cl)cc1, C13H12ClF

27
FC/C=C/C=C\C=C/c1ccc(Cl)cc1 C13H12ClF
F -2.6082 -1.8310 -4.4831
C -1.4861 -1.3977 -5.1648
C -0.5156 -0.7385 -4.2477
C -0.6979 -0.5943 -2.9291
C 0.2744 0.0615 -2.0773
C 0.1598 0.2638 -0.7461
C -0.9946 -0.0873 0.0563
C -1.0855 -0.0110 1.3999
C -0.0209 0.3345 2.3502
C 1.3019 -0.0914 2.1907
C 2.2815 0.2473 3.1153
C 1.9378 1.0159 4.2188
Cl 3.1549 1.4429 5.3734
C 0.6283 1.4329 4.4186
C -0.3402 1.0821 3.4891
H -1.8179 -0.7064 -5.9418
H -1.0377 -2.2674 -5.6489
H 0.3863 -0.3613 -4.7186
H -1.6043 -0.9872 -2.4897
H 1.1742 0.4148 -2.5680
H 0.9775 0.7621 -0.2424
H -1.8888 -0.3893 -0.4732
H -2.0552 -0.2054 1.8437
H 1.5629 -0.7200 1.3515
H 3.2997 -0.0904 2.9910
H 0.3762 2.0186 5.2900
H -1.3624 1.4020 3.6423

Harmonic vibrations (cm^-1): 20, 33, 53, 71, 89, 121, 178, 188, 216, 224, 276, 315, 334, 376, 386, 418, 473, 549, 554, 639, 648, 659, 703, 754, 758, 792, 815, 840, 848, 866, 944, 969, 970, 988, 994, 1018, 1027, 1034, 1043, 1120, 1123, 1124, 1154, 1198, 1213, 1238, 1271, 1273, 1292, 1311, 1329, 1336, 1401, 1426, 1427, 1479, 1508, 1529, 1602, 1620, 1644, 1670, 1702, 3038, 3079, 3151, 3152, 3154, 3178, 3181, 3184, 3197, 3201, 3212, 3214
Zero-point energy: 5.772 eV
Entropy at 298.15 K (vibrations below 60 cm^-1 counted as 60): 508.7 J/(mol K)
Rotational constants (GHz): 2.018, 0.137, 0.131

## FC/C=C/C=C\C=C\c1ccc(Cl)cc1, C13H12ClF

27
FC/C=C/C=C\C=C\c1ccc(Cl)cc1 C13H12ClF
F 1.9083 1.2131 -4.1541
C 2.9454 2.0561 -3.7980
C 3.0099 2.2408 -2.3220
C 2.1747 1.6611 -1.4505
C 2.2709 1.8708 -0.0205
C 1.4746 1.3140 0.9185
C 0.3819 0.4012 0.6763
C -0.3572 -0.1147 1.6774
C -1.4728 -1.0488 1.5496
C -2.0963 -1.5169 2.7103
C -3.1539 -2.4151 2.6562
C -3.6012 -2.8534 1.4191
Cl -4.9141 -3.9765 1.3316
C -3.0064 -2.4033 0.2450
C -1.9520 -1.5079 0.3157
H 2.7832 3.0098 -4.3033
H 3.8707 1.6197 -4.1784
H 3.7980 2.8976 -1.9688
H 1.4011 1.0121 -1.8373
H 3.0577 2.5376 0.3127
H 1.6637 1.5632 1.9564
H 0.1642 0.1278 -0.3479
H -0.1085 0.1758 2.6934
H -1.7440 -1.1723 3.6736
H -3.6268 -2.7724 3.5586
H -3.3705 -2.7540 -0.7093
H -1.5002 -1.1654 -0.6043

Harmonic vibrations (cm^-1): 14, 34, 43, 67, 101, 134, 147, 186, 205, 225, 248, 294, 341, 344, 405, 411, 453, 498, 527, 631, 646, 663, 709, 715, 752, 823, 834, 841, 859, 882, 945, 954, 964, 979, 992, 1013, 1032, 1043, 1055, 1121, 1124, 1125, 1176, 1199, 1230, 1250, 1272, 1286, 1293, 1315, 1323, 1340, 1354, 1422, 1432, 1459, 1508, 1530, 1609, 1629, 1644, 1674, 1703, 3040, 3081, 3141, 3148, 3152, 3167, 3178, 3181, 3195, 3200, 3213, 3215
Zero-point energy: 5.761 eV
Entropy at 298.15 K (vibrations below 60 cm^-1 counted as 60): 513.6 J/(mol K)
Rotational constants (GHz): 1.130, 0.151, 0.133